## Deprotonation enthalpies of NC(=O)CCCF, computed (gas phase, 298.15 K, ±1.8 kJ/mol)

| ion formed | atom | deprotonation enthalpy (kJ/mol) |
| --- | --- | --- |
| [NH-]C(=O)CCCF | N | 1493 |
| NC(=O)[CH-]CCF | C | 1544 |